Calculated proton affinities of CC(=O)NC=[O+][O-] (isolated molecules, 298.15 K, from a machine-learned potential, ±1.8 kJ/mol):

ion formed: atom | proton affinity (kJ/mol)
CC(=[OH+])NC=[O+][O-]: O | 779.9
CC(=O)NC=[OH+2][O-]: O | 653.6